A relaxed molecule, calculated positions (Å). Atoms in the order of the SMILES, hydrogens last

atom x y z
C1 2.96 -2.08 -0.34
O2 1.58 -1.80 -0.57
C3 0.99 -1.08 0.39
O4 1.55 -0.73 1.40
C5 -0.44 -0.75 0.04
C6 -1.39 -0.86 1.25
C7 -2.39 0.31 1.09
C8 -1.64 1.29 0.23
C9 -0.59 0.70 -0.34
O10 0.33 1.18 -1.21
C11 0.15 2.54 -1.55
H12 3.53 -1.15 -0.28
H13 3.09 -2.63 0.59
H14 3.29 -2.68 -1.18
H15 -0.74 -1.38 -0.80
H16 -0.80 -0.71 2.15
H17 -1.88 -1.83 1.30
H18 -2.67 0.72 2.06
H19 -3.31 -0.02 0.60
H20 -1.96 2.31 0.07
H21 0.96 2.80 -2.23
H22 0.21 3.17 -0.66
H23 -0.81 2.70 -2.03

SMILES: COC(=O)[C@H]1CCC=C1OC